Computed enthalpies of isomers (isolated molecules, 298.15 K, ±0.011 eV)

C16H18O

isomer	enthalpy above the lowest of these (eV)
c1ccc(O[C@@H]2C=C[C@H](C3CCC3)C=C2)cc1	0.000
c1ccc(O[C@@H]2C=C[C@@H](C3CCC3)C=C2)cc1	0.005

C11H13N3O2

isomer	enthalpy above the lowest of these (eV)
O=C(Nc1cccc(/C=N/O)c1)NC1CC1	0.000
O=C(Nc1cccc(/C=N\O)c1)NC1CC1	0.076